**Proton affinities (calculated, gas phase, 298.15 K, machine-learned potential, ±0.5 kcal/mol)**

CC(C)(C)c1cccc(NCC#N)c1:

{"ion_formed": "CC(C)(C)c1cccc([NH2+]CC#N)c1", "atom": "N", "proton_affinity_kcal_per_mol": 208.3}
{"ion_formed": "CC(C)(C)c1cccc(NCC#[NH+])c1", "atom": "N", "proton_affinity_kcal_per_mol": 191.5}

CCC1CC(OC)CO1:

{"ion_formed": "CCC1CC(OC)C[OH+]1", "atom": "O", "proton_affinity_kcal_per_mol": 203.8}
{"ion_formed": "CCC1CC([OH+]C)CO1", "atom": "O", "proton_affinity_kcal_per_mol": 199.4}

CNc1ncno1:

{"ion_formed": "CNc1[nH+]cno1", "atom": "N", "proton_affinity_kcal_per_mol": 211.3}
{"ion_formed": "CNc1nc[nH+]o1", "atom": "N", "proton_affinity_kcal_per_mol": 207.0}
{"ion_formed": "C[NH2+]c1ncno1", "atom": "N", "proton_affinity_kcal_per_mol": 189.6}